## Calculated tautomeric equilibria (gas phase, 298.15 K, machine-learned potential, ±1.5 kJ/mol)

tautomer A: tautomer B | ΔH (A to B) (kJ/mol) | ΔG (A to B) (kJ/mol) | B at equilibrium (%)
CC#CC(C)=NO: CC#CC(C)N=O | 80.5 | 78.7 | <1
C=CCC(=O)C(C)=O: C=CC=C(O)C(=C)O | 54.9 | 58.7 | <1
C=CCC(=O)C(C)=O: C=CC=C(O)C(C)=O | -16.0 | -11.6 | >99
C=CCC(=O)C(C)=O: C=CCC(=O)C(=C)O | 18.6 | 22.9 | <1
C=CCC(=O)C(C)=O: C=C(O)C(=O)C=CC | -0.7 | 3.3 | 21